Geometry (computed, isolated molecules, Å, at the energy minimum)

34
C12H19F3
C -0.929 3.128 0.567
C 2.528 1.832 0.698
H -1.260 1.749 2.174
H -3.403 -2.948 -0.630
H -0.501 -4.044 -0.637
F 3.637 1.870 -0.056
C -1.404 -2.071 -1.081
H -1.681 2.715 -0.104
C 1.412 1.068 0.017
H 0.550 0.202 1.758
C 1.957 -0.268 -0.503
H -1.388 3.960 1.099
H 1.113 1.684 -0.836
H 0.287 2.551 2.240
H -0.120 3.536 -0.038
C -0.332 -1.304 -0.353
H -1.219 0.612 -0.683
H -1.647 -4.062 -2.051
F 2.207 3.111 0.947
H 2.320 -0.851 0.348
H 0.567 -0.507 -2.128
C -2.378 -2.901 -0.297
H 2.809 -0.091 -1.157
C -0.423 2.086 1.558
H -1.798 -1.575 -1.960
C -0.856 0.028 0.168
H -0.014 -1.908 0.507
H 1.294 -2.010 -1.583
C 0.885 -1.059 -1.237
H -1.716 -0.143 0.821
C -1.328 -3.569 -1.146
H -2.245 -2.934 0.775
F 2.875 1.281 1.870
C 0.198 0.831 0.933
SMILES: CC[C@H]1C[C@@H](C2CC2)CC[C@@H]1C(F)(F)F

39
C15H23N
H 2.012 -2.178 -2.305
H 0.396 1.574 -1.051
H -0.514 5.624 2.180
C -1.596 0.581 0.613
C -0.364 -0.129 0.045
H -0.338 1.400 2.862
H 0.416 -1.408 -3.965
C 1.211 -3.347 1.488
H -2.234 2.914 -0.657
H -1.482 -1.644 -0.967
C -0.678 -1.598 -0.229
N 0.069 -1.827 -3.112
H -1.967 0.008 1.466
H 0.176 3.701 3.581
H 1.652 0.249 -2.752
H 2.186 -0.110 -1.126
H 2.464 -3.100 -0.236
C 1.340 -0.209 -1.809
C -0.348 3.534 2.650
C 1.063 -1.692 -2.043
H 2.051 -1.602 0.561
H 0.431 -0.066 0.798
H -1.051 -2.077 0.679
H 0.757 -4.298 1.206
H -0.678 0.523 -1.969
C 1.644 -2.567 0.253
C -1.414 4.386 0.673
C -1.703 3.085 0.271
C 0.134 0.531 -1.238
C 0.527 -2.369 -0.775
H -1.721 5.220 0.057
H -0.092 -2.806 -3.314
H 0.483 -2.794 2.080
C -0.638 2.237 2.243
C -0.736 4.615 1.864
H -2.386 0.575 -0.143
C -1.320 1.994 1.049
H 2.063 -3.561 2.131
H 0.183 -3.371 -1.062
SMILES: CC[C@H]1C[C@H](Cc2ccccc2)CC[C@@H]1N

24
C8H14F2
H -0.351 -0.527 1.656
C -0.344 -0.147 -0.469
H 2.759 1.603 1.228
H 1.227 -1.575 -0.125
C 0.641 1.328 1.345
H -3.531 -1.458 -1.022
F 1.172 -1.056 -2.058
H 1.968 1.212 -1.096
H -3.091 -0.432 0.333
C -1.395 -1.203 -0.798
H 2.248 -0.012 1.697
F 0.422 2.500 0.611
H -1.214 -1.559 -1.812
H -1.411 0.786 1.167
H -0.489 0.714 -1.129
H -2.973 0.186 -1.312
H 3.106 -0.054 -0.641
H -1.253 -2.062 -0.135
C 2.122 0.363 -0.429
C -2.827 -0.697 -0.690
C 1.058 -0.671 -0.722
C 2.030 0.820 1.023
C -0.439 0.331 0.982
H 0.565 1.610 2.396
SMILES: CC[C@H]1C[C@H](F)CC[C@@H]1F

24
C8H14F2
C 0.428 -1.669 1.678
C 0.264 -2.173 0.247
H -0.199 -3.158 0.235
C -0.888 1.136 -1.398
C -0.003 0.199 -0.581
H 0.691 2.500 -1.982
H -1.600 -1.179 -0.169
H -0.793 0.772 1.346
H -1.871 1.193 -0.920
F 1.128 0.188 2.970
H 1.239 -2.263 -0.237
C 0.183 0.681 0.858
C -0.577 -1.208 -0.559
H 2.045 -0.316 1.265
H 0.647 1.666 0.874
H -1.043 0.690 -2.380
C 1.027 -0.282 1.662
H 1.058 -2.343 2.257
H -0.932 3.130 -2.234
H -0.261 3.068 -0.613
H 0.979 0.135 -1.064
H -0.543 -1.616 2.176
F -0.666 -1.687 -1.866
C -0.314 2.537 -1.562
SMILES: CC[C@H]1C[C@@H](F)CC[C@@H]1F

40
C12H26N2
H 2.617 -3.846 1.196
N -1.280 1.784 -2.054
H 0.001 1.714 -3.724
H 0.230 1.816 -0.586
N 1.284 -2.250 1.156
C 0.403 0.463 1.891
H -0.181 -0.598 -2.387
C -0.455 1.437 2.689
C -2.095 2.792 -1.392
C -1.253 0.338 -0.057
C 1.306 -0.773 -0.830
H 1.515 -3.886 -0.192
H 2.047 -0.145 -0.332
H -1.169 3.023 -3.722
H -1.905 1.019 0.483
H -1.902 -0.358 -0.598
C -0.500 2.440 -3.092
C -0.418 1.079 -1.097
H 1.104 -3.569 2.757
H -1.484 3.512 -0.822
H 0.144 1.960 3.434
H 2.869 -2.737 -0.140
H -0.916 2.192 2.053
H 0.967 -0.172 2.574
H -2.812 2.336 -0.716
C 0.463 -2.949 2.133
C 0.470 0.058 -1.800
H -1.255 0.912 3.214
H 1.149 0.544 -2.497
C 0.457 -1.472 0.228
C 2.108 -3.226 0.461
H 1.858 -1.507 -1.415
H -0.234 -2.159 -0.300
H -2.655 3.343 -2.144
H -0.288 -3.599 1.658
C -0.413 -0.439 0.961
H -0.053 -2.247 2.782
H -1.131 -0.978 1.585
H 1.148 1.021 1.322
H 0.258 3.124 -2.676
SMILES: CC[C@H]1C[C@H](N(C)C)CC[C@H]1N(C)C

40
C12H26N2
C -2.905 1.673 -1.206
H 0.291 1.615 -0.271
C 0.672 -1.254 -3.114
H 1.612 0.015 -1.647
H -0.989 -1.768 0.420
C 0.746 -0.752 1.132
H -1.365 -0.537 -1.535
H 0.496 1.012 2.366
H 1.611 -3.301 0.593
H -0.597 -0.312 2.744
H 0.893 -2.203 -2.624
H -3.068 0.617 -1.413
H 1.398 -0.564 3.730
C 2.162 -2.705 1.314
H -1.830 3.994 -1.636
H 2.611 -3.386 2.034
C -0.085 -1.329 -0.009
H -3.400 2.249 -1.987
H 0.435 0.831 -2.663
C 0.633 -0.097 -2.125
C -0.434 -0.243 -1.042
H 2.870 -0.561 2.738
C 2.038 -1.183 3.109
N -1.486 1.984 -1.219
N 1.281 -1.787 2.021
C -1.210 0.891 1.056
H 1.435 -1.094 -3.874
H -2.094 0.251 1.010
H 2.975 -2.178 0.788
C -1.289 3.388 -0.910
H 2.455 -1.971 3.733
H 0.440 -2.136 -0.515
C -0.680 1.113 -0.359
H -0.231 3.634 -0.979
H -0.288 -1.358 -3.621
H 1.595 -0.197 0.689
C -0.130 0.236 1.924
H -1.647 3.668 0.092
H -1.527 1.832 1.508
H -3.390 1.914 -0.249
SMILES: CC[C@H]1C[C@H](N(C)C)CC[C@@H]1N(C)C